Reaction enthalpies from bond strengths, computed (isolated molecules, 298.15 K, bond dissociation enthalpies in kJ/mol, machine-learned potential, ±2 kJ/mol)

CSCCCCN(C)C + S (hydrogen sulfide) → CSCCCS + CN(C)C (trimethylamine)
Broken: C-C in CSCCCCN(C)C 340.7, S-H in S (hydrogen sulfide) 380.5
Formed: C-S in CSCCCS 315.3, C-H in CN(C)C (trimethylamine) 386.8
ΔH = 721.2 - 702.1 = 19.1 kJ/mol

CSCCCCS + ClCl (chlorine) → SCCCl + CSCCCl
Broken: C-C in CSCCCCS 366.7, Cl-Cl in ClCl (chlorine) 242.0
Formed: C-Cl in SCCCl 351.1, C-Cl in CSCCCl 351.0
ΔH = 608.7 - 702.1 = -93.4 kJ/mol